Enthalpies of isomers (computed, gas phase, 298.15 K)

**C10H15N3S2 (±1 kJ/mol)**

| isomer | ΔH relative to the lowest isomer listed (kJ/mol) |
| --- | --- |
| S/C=C(\CSc1ncn[nH]1)C1CCCC1 | 0.0 |
| S/C=C(/CSc1ncn[nH]1)C1CCCC1 | 2.7 |

**C11H21NO (±2 kJ/mol)**

| isomer | ΔH relative to the lowest isomer listed (kJ/mol) |
| --- | --- |
| CC[C@H]1CC[C@H](C=O)[C@@H](N(C)C)C1 | 147.8 |
| CC(=O)N[C@@H]1CC[C@@H](C(C)C)CC1 | 12.1 |
| CC(=O)N[C@H]1CC[C@@H](C(C)(C)C)C1 | 27.3 |
| CC(=O)N[C@H]1CCC[C@@H](C(C)C)C1 | 11.8 |
| CC(C)(C)[C@H]1CCC[C@@H](C(N)=O)C1 | 0.0 |
| CC(C)(C)[C@@H]1CC[C@@H](C(N)=O)CC1 | 0.4 |

**C8H9NO3S2 (±1 kJ/mol)**

| isomer | ΔH relative to the lowest isomer listed (kJ/mol) |
| --- | --- |
| CS(=O)(=O)/C=N/C(=O)Cc1cccs1 | 0.0 |
| CS(=O)(=O)/C=N\C(=O)Cc1cccs1 | 0.0 |

**C14H27F2N2OP (±1.3 kJ/mol)**

| isomer | ΔH relative to the lowest isomer listed (kJ/mol) |
| --- | --- |
| CN([C@H]1CCC[C@@](F)(P(C)C)C1)[C@]1(CO)CNC[C@H]1F | 7.5 |
| CN([C@H]1CCC[C@](F)(P(C)C)C1)[C@@]1(CO)CNC[C@H]1F | 2.3 |
| CN([C@H]1CCC[C@](F)(P(C)C)C1)[C@]1(CO)CNC[C@@H]1F | 26.9 |
| CN([C@H]1CCC[C@](F)(P(C)C)C1)[C@]1(CO)CNC[C@H]1F | 0.0 |

**C15H18O2 (±1.1 kJ/mol)**

| isomer | ΔH relative to the lowest isomer listed (kJ/mol) |
| --- | --- |
| COc1ccc([C@H]2CCC=C[C@H]2C(C)=O)cc1 | 2.8 |
| COc1ccc([C@H]2CCC=C[C@@H]2C(C)=O)cc1 | 0.0 |

**C16H25N3O2S2 (±1.4 kJ/mol)**

| isomer | ΔH relative to the lowest isomer listed (kJ/mol) |
| --- | --- |
| CS(=O)(=O)[C@H]1CC[C@H](/C=C\c2ncn[nH]2)[C@H]2CCCC[C@@H]2CS1 | 15.2 |
| CS(=O)(=O)[C@H]1CC[C@H](/C=C/c2ncn[nH]2)[C@@H]2CCCC[C@@H]2CS1 | 21.0 |
| CS(=O)(=O)[C@H]1CC[C@H](/C=C/c2ncn[nH]2)[C@H]2CCCC[C@H]2CS1 | 24.8 |
| CS(=O)(=O)[C@H]1CC[C@H](/C=C/c2ncn[nH]2)[C@@H]2CCCC[C@H]2CS1 | 0.0 |

**C16H23FNPS2 (±1.3 kJ/mol)**

| isomer | ΔH relative to the lowest isomer listed (kJ/mol) |
| --- | --- |
| CP(C)[C@H]1CSC[C@H]2CCN[C@@]21SCc1cccc(F)c1 | 9.6 |
| CP(C)[C@H]1CSC[C@H]2CCN[C@]21SCc1cccc(F)c1 | 10.8 |
| CP(C)[C@H]1CSC[C@@H]2CCN[C@@]21SCc1cccc(F)c1 | 0.0 |
| CP(C)[C@H]1CSC[C@@H]2CCN[C@]21SCc1cccc(F)c1 | 2.4 |

**C6H13NO3S (±0.9 kJ/mol)**

| isomer | ΔH relative to the lowest isomer listed (kJ/mol) |
| --- | --- |
| CS(=O)(=O)[C@H]1CCC[C@@H](N)O1 | 1.2 |
| CS(=O)(=O)[C@H]1CCC[C@H](N)O1 | 0.0 |